Calculated deprotonation enthalpies (isolated molecules, 298.15 K, machine-learned potential, ±0.4 kcal/mol)

NCN=CCC1CC1:

| ion formed | atom | deprotonation enthalpy (kcal/mol) |
| --- | --- | --- |
| [NH-]CN=CCC1CC1 | N | 391.3 |

NCN=CCC=O:

| ion formed | atom | deprotonation enthalpy (kcal/mol) |
| --- | --- | --- |
| NCN=C[CH-]C=O | C | 340.1 |
| [NH-]CN=CCC=O | N | 386.2 |

NCN=CCCl:

| ion formed | atom | deprotonation enthalpy (kcal/mol) |
| --- | --- | --- |
| [NH-]CN=CCCl | N | 386.6 |